## Calculated bonds broken and formed (gas phase, 298.15 K, bond dissociation enthalpies in kcal/mol, from a machine-learned potential, ±0.5 kcal/mol)

C=CC1CC1C(N)=O + ClCl (chlorine) → Cl (hydrogen chloride) + C=CC1(Cl)CC1C(N)=O: ΔH -27.6 kcal/mol
  broken: H-C in C=CC1CC1C(N)=O 97.7, Cl-Cl in ClCl (chlorine) 57.8
  formed: H-Cl in Cl (hydrogen chloride) 103.0, C-Cl in C=CC1(Cl)CC1C(N)=O 80.1